**Calculated reaction enthalpies from bond strengths (gas phase, 298.15 K, bond dissociation enthalpies in kJ/mol, machine-learned potential, ±3 kJ/mol)**

Sc1ccc(C2CC2)c(-c2ccccc2)c1 + S -> SC1CC1 + Sc1cccc(-c2ccccc2)c1: ΔH 23.2 kJ/mol
  broken: C-C in Sc1ccc(C2CC2)c(-c2ccccc2)c1 465.9, S-H in S 380.5
  formed: C-S in SC1CC1 349.3, C-H in Sc1cccc(-c2ccccc2)c1 473.9